## Acidities (computed, gas phase, 298.15 K, ±2 kJ/mol)

### OOCCOC(F)(F)F

ion formed        atom  deprotonation enthalpy (kJ/mol)
[O-]OCCOC(F)(F)F  O     1505

### CCC(N)C(=O)NCN

ion formed          atom  deprotonation enthalpy (kJ/mol)
CCC(N)C(=O)[N-]CN   N     1486
CC[C-](N)C(=O)NCN   C     1562
CCC(N)C(=O)NC[NH-]  N     1599